# Proton affinities of C(CSC1CCCCCS1)=Nc1cnnc2scnc12 (computed, isolated molecules, 298.15 K, ±3 kJ/mol)

| ion formed | atom | proton affinity (kJ/mol) |
| --- | --- | --- |
| C(CSC1CCCCCS1)=Nc1c[nH+]nc2scnc12 | N | 941.8 |
| C(CSC1CCCCCS1)=Nc1cn[nH+]c2scnc12 | N | 938.5 |
| C(CSC1CCCCCS1)=[NH+]c1cnnc2scnc12 | N | 917.8 |
| C(CSC1CCCCCS1)=Nc1cnnc2sc[nH+]c12 | N | 908.8 |
| C(CSC1CCCCC[SH+]1)=Nc1cnnc2scnc12 | S | 853.1 |